# Reaction thermochemistry (calculated, gas phase, 298.15 K, machine-learned potential, ±0.5 kcal/mol)

| reaction | type | heat of reaction (kcal/mol) |
| --- | --- | --- |
| C=NC(=O)CF + chlorine (ClCl) → C=NC(=O)C(F)Cl + hydrogen chloride (Cl) | chlorination of a saturated carbon | -27.7 |
| C=NC(=O)CF + methane (C) → C=NC(C)=O + fluoromethane (CF) | exchange of groups with methane | 0.5 |
| C=NC(=O)CF + methane (C) → C=NC=O + CCF | exchange of groups with methane | 6.1 |
| C=NC(=O)CF + hydrogen ([H][H]) → CNC(=O)CF | hydrogenation of the C=N bond | -41.1 |